**Deprotonation enthalpies, calculated (isolated molecules, 298.15 K, machine-learned potential, ±0.5 kcal/mol)**

CC(CS)C[N+](=O)[O-]

| ion formed | atom | deprotonation enthalpy (kcal/mol) |
| --- | --- | --- |
| CC(C[S-])C[N+](=O)[O-] | S | 342.0 |
| CC([CH-][N+](=O)[O-])CS | C | 350.2 |

C#Cc1coc(Cl)n1

| ion formed | atom | deprotonation enthalpy (kcal/mol) |
| --- | --- | --- |
| [C-]#Cc1coc(Cl)n1 | C | 365.4 |

NCC1CC(=O)N(Cl)C1

| ion formed | atom | deprotonation enthalpy (kcal/mol) |
| --- | --- | --- |
| NCC1[CH-]C(=O)N(Cl)C1 | C | 360.4 |
| [NH-]CC1CC(=O)N(Cl)C1 | N | 380.7 |

CCC1CCC(N)C1

| ion formed | atom | deprotonation enthalpy (kcal/mol) |
| --- | --- | --- |
| CCC1CCC([NH-])C1 | N | 393.9 |

CSCC#CCCN

| ion formed | atom | deprotonation enthalpy (kcal/mol) |
| --- | --- | --- |
| CSCC#CCC[NH-] | N | 390.3 |

CC(=O)CC(=O)Nc1cccc(C(C)(C)C)c1

| ion formed | atom | deprotonation enthalpy (kcal/mol) |
| --- | --- | --- |
| CC(=O)[CH-]C(=O)Nc1cccc(C(C)(C)C)c1 | C | 332.7 |
| CC(=O)CC(=O)[N-]c1cccc(C(C)(C)C)c1 | N | 342.1 |
| [CH2-]C(=O)CC(=O)Nc1cccc(C(C)(C)C)c1 | C | 345.8 |